A distorted molecule: computed positions (Å), displacements from the relaxed shape (Å), forces (kcal/mol/Å, ±0.2) and work on the way back, half of force times distance (kcal/mol); atoms in the order of the SMILES, hydrogens last

O=C[C@H]1C[C@H]1F:

11
positions, displacements, forces, work
O 2.397 0.058 1.118 -0.017 -0.057 0.005 49.6 28.7 11.5 1.2
C 1.299 -0.262 0.827 -0.019 0.019 0.029 -33.0 2.1 -35.1 0.2
C 0.386 0.444 -0.114 -0.017 -0.036 -0.034 41.1 74.8 24.5 2.1
C -0.493 -0.309 -0.988 0.007 0.030 0.017 -19.7 16.3 -41.2 0.2
C -1.086 0.379 0.148 -0.009 0.008 0.000 31.3 -57.0 33.9 0.4
F -1.435 -0.398 1.253 0.065 -0.012 0.051 -2.8 8.7 -17.5 0.6
H 0.926 -1.177 1.172 -0.014 0.078 0.023 -21.8 -40.5 17.9 1.2
H 0.755 1.457 -0.426 -0.032 0.031 0.005 -6.3 -28.2 4.2 0.3
H -0.652 0.056 -1.995 0.027 0.022 0.006 -2.4 -0.8 3.7 0.0
H -0.397 -1.327 -0.905 0.020 0.085 0.002 0.0 -54.1 2.7 2.3
H -1.666 1.204 0.053 0.021 -0.046 0.040 -36.1 50.1 -4.6 1.6

Sum of the work: 10.1 kcal/mol. Energy above the relaxed shape: 9.7 kcal/mol